Vibrations (calculated, gas phase, harmonic)

**Sc1ncc(Cc2ccccc2)cn1, C11H10N2S**

Harmonic vibrations (cm^-1): 13, 18, 44, 105, 188, 229, 300, 319, 327, 356, 404, 409, 423, 485, 495, 599, 628, 652, 687, 712, 768, 790, 828, 851, 858, 910, 930, 942, 968, 988, 997, 1006, 1019, 1050, 1058, 1100, 1171, 1178, 1200, 1205, 1219, 1231, 1264, 1283, 1323, 1344, 1366, 1422, 1439, 1484, 1492, 1533, 1586, 1633, 1634, 1654, 2722, 3040, 3084, 3159, 3162, 3168, 3171, 3188, 3197, 3209
Zero-point energy: 486 kJ/mol
Entropy at 298.15 K (vibrations below 60 cm^-1 counted as 60): 454.3 J/(mol K)
Rotational constants (GHz): 1.677, 0.270, 0.264

**Sc1ncc(Cl)cn1, C4H3ClN2S**

Harmonic vibrations (cm^-1): 87, 209, 302, 328, 341, 354, 408, 482, 563, 640, 782, 805, 935, 951, 986, 1036, 1155, 1187, 1231, 1273, 1397, 1428, 1574, 1609, 2722, 3192, 3193
Zero-point energy: 174 kJ/mol
Entropy at 298.15 K (vibrations below 60 cm^-1 counted as 60): 353.2 J/(mol K)
Rotational constants (GHz): 5.969, 0.717, 0.640